Computed electron affinities of radicals (isolated molecules, 298.15 K, ±0.5 kcal/mol)

radical: anion, electron affinity (kcal/mol)
- [CH2]S(=O)(=O)c1ccc2cc(C=O)oc2c1: [CH2-]S(=O)(=O)c1ccc2cc(C=O)oc2c1, 62.0
- O=C([N]CO)c1ccccc1: O=C([N-]CO)c1ccccc1, 74.4
- [O]CNC(=O)c1ccccc1: O=C(NC[O-])c1ccccc1, 61.9
- COC(=O)c1c(Cl)cccc1[N]C(C)=O: COC(=O)c1c(Cl)cccc1[N-]C(C)=O, 71.8
- [CH2]C(=O)Nc1cccc(Cl)c1C(=O)OC: [CH2-]C(=O)Nc1cccc(Cl)c1C(=O)OC, 49.0
- C=CC[N]C(=O)C(N)SC: C=CC[N-]C(=O)C(N)SC, 71.8
- C=CCNC(=O)[C](N)SC: C=CCNC(=O)[C-](N)SC, 30.2
- COC(=O)[CH]C(=O)c1cccc(OC)c1: COC(=O)[CH-]C(=O)c1cccc(OC)c1, 68.1
- [CH2]C(=O)CC(=O)CC(C)(C)C: [CH2-]C(=O)CC(=O)CC(C)(C)C, 52.7
- CC(=O)[CH]C(=O)CC(C)(C)C: CC(=O)[CH-]C(=O)CC(C)(C)C, 66.5
- CC(=O)CC(=O)[CH]C(C)(C)C: CC(=O)CC(=O)[CH-]C(C)(C)C, 52.0